Bond lengths and angles (computed, isolated molecules, atoms numbered as in the SMILES, hydrogens last)

**CNc1cccc(C#CNC(C)=O)c1S(N)(=O)=O**

bond: length (Å)
C1-N2: 1.438
N2-C3: 1.358
C3:C4: 1.412
C4:C5: 1.380
C5:C6: 1.388
C6:C7: 1.393
C7-C8: 1.428
C8#C9: 1.205
C9-N10: 1.351
N10-C11: 1.378
C11-C12: 1.503
C11=O13: 1.213
C7:C14: 1.409
C14-S15: 1.774
S15-N16: 1.620
S15=O17: 1.438
S15=O18: 1.425
C14:C3: 1.418

angle: value (degrees)
C1-N2-C3: 123.2
N2-C3-C4: 119.3
N2-C3-C14: 123.3
C4-C3-C14: 117.4
C3-C4-C5: 121.6
C4-C5-C6: 120.9
C5-C6-C7: 119.1
C6-C7-C8: 118.0
C6-C7-C14: 120.8
C8-C7-C14: 121.2
C7-C8-C9: 178.6
C8-C9-N10: 175.3
C9-N10-C11: 121.6
N10-C11-C12: 115.2

**Oc1ccc(CF)s1**

bond: length (Å)
O1-C2: 1.354
C2:C3: 1.362
C3:C4: 1.422
C4:C5: 1.364
C5-C6: 1.480
C6-F7: 1.394
C5:S8: 1.731
S8:C2: 1.727

angle: value (degrees)
O1-C2-C3: 124.9
O1-C2-S8: 122.7
C3-C2-S8: 112.4
C2-C3-C4: 111.4
C3-C4-C5: 114.0
C4-C5-C6: 127.8
C4-C5-S8: 110.7
C6-C5-S8: 121.4
C5-C6-F7: 111.3
C5-S8-C2: 91.4

**C[C@]1(Cl)NC[C@H](F)C[C@@H]1N**

bond: length (Å)
C1-C2: 1.512
C2-Cl3: 1.896
C2-N4: 1.407
N4-C5: 1.454
C5-C6: 1.510
C6-F7: 1.399
C6-C8: 1.514
C8-C9: 1.527
C9-N10: 1.454
C9-C2: 1.543

angle: value (degrees)
C1-C2-Cl3: 104.4
C1-C2-N4: 110.9
C1-C2-C9: 113.8
Cl3-C2-N4: 111.4
Cl3-C2-C9: 105.2
N4-C2-C9: 110.9
C2-N4-C5: 116.6
N4-C5-C6: 110.2
C5-C6-F7: 108.6
C5-C6-C8: 111.8
F7-C6-C8: 109.7
C6-C8-C9: 112.9
C8-C9-N10: 109.6
C8-C9-C2: 110.5

**C[C@]1(Cl)NC[C@@H](F)C[C@@H]1N**

bond: length (Å)
C1-C2: 1.513
C2-Cl3: 1.876
C2-N4: 1.416
N4-C5: 1.459
C5-C6: 1.514
C6-F7: 1.390
C6-C8: 1.511
C8-C9: 1.529
C9-N10: 1.459
C9-C2: 1.542

angle: value (degrees)
C1-C2-Cl3: 104.8
C1-C2-N4: 110.5
C1-C2-C9: 113.8
Cl3-C2-N4: 111.8
Cl3-C2-C9: 106.1
N4-C2-C9: 109.7
C2-N4-C5: 116.2
N4-C5-C6: 108.2
C5-C6-F7: 108.3
C5-C6-C8: 110.6
F7-C6-C8: 109.4
C6-C8-C9: 110.7
C8-C9-N10: 109.6
C8-C9-C2: 110.5